Calculated bond dissociation enthalpy by substituent (isolated molecules, 298.15 K, ±2 kJ/mol)

substituent: molecule; product; bond dissociation enthalpy (kJ/mol)
4-methylphenyl: Cc1ccc(COCOCS(C)=O)cc1; Cc1ccc(COC[O])cc1 + [CH2]S(C)=O; 347
aminomethyl: CS(=O)COCOCCN; [CH2]S(C)=O + NCCOC[O]; 347
H: COCOCS(C)=O; COC[O] + [CH2]S(C)=O; 350
2-thienyl: CS(=O)COCOCc1cccs1; [CH2]S(C)=O + [O]COCc1cccs1; 350
carbamoyl: CS(=O)COCOCC(N)=O; [CH2]S(C)=O + NC(=O)COC[O]; 351
dimethylamino: CN(C)COCOCS(C)=O; CN(C)COC[O] + [CH2]S(C)=O; 351
acetoxy: CC(=O)OCOCOCS(C)=O; CC(=O)OCOC[O] + [CH2]S(C)=O; 353

amino: NCCNS(=O)(=O)CN; [CH2]CN + [NH]S(=O)(=O)CN; 379
ethyl: CCCS(=O)(=O)NCCN; CCCS([NH])(=O)=O + [CH2]CN; 380
methyl: CCS(=O)(=O)NCCN; CCS([NH])(=O)=O + [CH2]CN; 380
aminomethyl: NCCNS(=O)(=O)CCN; [CH2]CN + [NH]S(=O)(=O)CCN; 381
chloro: NCCNS(=O)(=O)CCl; [CH2]CN + [NH]S(=O)(=O)CCl; 391
bromo: NCCNS(=O)(=O)CBr; [CH2]CN + [NH]S(=O)(=O)CBr; 393
acetamido: CC(=O)NCS(=O)(=O)NCCN; CC(=O)NCS([NH])(=O)=O + [CH2]CN; 394
cyano: N#CCS(=O)(=O)NCCN; N#CCS([NH])(=O)=O + [CH2]CN; 397

acetamido: CC(=O)NCCc1cccc(C(N)=O)c1; CC(=O)NCCc1c[c]cc(C(N)=O)c1 + [H]; 471
tert-butyl: CC(C)(C)CCc1cccc(C(N)=O)c1; CC(C)(C)CCc1c[c]cc(C(N)=O)c1 + [H]; 471
acetyl: CC(=O)CCc1cccc(C(N)=O)c1; CC(=O)CCc1c[c]cc(C(N)=O)c1 + [H]; 471
cyclopropyl: NC(=O)c1cccc(CCC2CC2)c1; NC(=O)c1c[c]cc(CCC2CC2)c1 + [H]; 471
ethyl: CCCCc1cccc(C(N)=O)c1; CCCCc1c[c]cc(C(N)=O)c1 + [H]; 471
H: CCc1cccc(C(N)=O)c1; CCc1c[c]cc(C(N)=O)c1 + [H]; 472
hydroxy: NC(=O)c1cccc(CCO)c1; NC(=O)c1c[c]cc(CCO)c1 + [H]; 472
cyano: N#CCCc1cccc(C(N)=O)c1; N#CCCc1c[c]cc(C(N)=O)c1 + [H]; 472